Electron affinities of radicals, calculated (isolated molecules, 298.15 K, from a machine-learned potential, ±0.02 eV)

| radical | anion | electron affinity (eV) |
| --- | --- | --- |
| [O]Cc1cccc(C(=O)OCO)c1 | O=C(OCO)c1cccc(C[O-])c1 | 2.435 |